**Calculated vibrations of COC(=O)c1ccc(C(N)=O)o1, C7H7NO4 (gas phase, harmonic)**

Harmonic vibrations (cm^-1): 54, 65, 97, 107, 150, 164, 202, 220, 255, 305, 338, 433, 484, 552, 561, 611, 642, 670, 770, 780, 810, 843, 909, 949, 971, 1028, 1035, 1098, 1167, 1186, 1197, 1228, 1262, 1337, 1380, 1410, 1479, 1497, 1508, 1567, 1616, 1644, 1764, 1796, 3068, 3152, 3185, 3274, 3286, 3609, 3750
Zero-point energy: 3.811 eV
Entropy at 298.15 K (vibrations below 60 cm^-1 counted as 60): 446.5 J/(mol K)
Rotational constants (GHz): 2.797, 0.474, 0.406